Electron affinities of radicals (calculated, gas phase, 298.15 K, from a machine-learned potential, ±0.5 kcal/mol)

{"radical": "CN(C)N1CCC([NH])CC1", "anion": "CN(C)N1CCC([NH-])CC1", "electron_affinity_kcal_per_mol": 22.5}
{"radical": "CN(C)N1CCC([O])CC1", "anion": "CN(C)N1CCC([O-])CC1", "electron_affinity_kcal_per_mol": 48.2}
{"radical": "CN(C)N1CC[C](S(C)(=O)=O)CC1", "anion": "CN(C)N1CC[C-](S(C)(=O)=O)CC1", "electron_affinity_kcal_per_mol": 44.1}
{"radical": "[CH2]S(=O)(=O)C1CCN(N(C)C)CC1", "anion": "[CH2-]S(=O)(=O)C1CCN(N(C)C)CC1", "electron_affinity_kcal_per_mol": 53.3}
{"radical": "CN(C)N1CCC([S])CC1", "anion": "CN(C)N1CCC([S-])CC1", "electron_affinity_kcal_per_mol": 50.9}
{"radical": "CN1CC[C](C#N)CC1", "anion": "CN1CC[C-](C#N)CC1", "electron_affinity_kcal_per_mol": 31.0}
{"radical": "CN1CC[C](C(N)=O)CC1", "anion": "CN1CC[C-](C(N)=O)CC1", "electron_affinity_kcal_per_mol": 32.7}
{"radical": "CN1CCC(C([NH])=O)CC1", "anion": "CN1CCC(C([NH-])=O)CC1", "electron_affinity_kcal_per_mol": 67.3}
{"radical": "CN1CCC(C[NH])CC1", "anion": "CN1CCC(C[NH-])CC1", "electron_affinity_kcal_per_mol": 19.5}